Calculated reaction enthalpies from bond strengths (isolated molecules, 298.15 K, bond dissociation enthalpies in kJ/mol, from a machine-learned potential, ±2 kJ/mol)

CC(=O)NCCCCCN(C)C + N (ammonia) → CN(C)CN + CCCCNC(C)=O
Broken: C-C in CC(=O)NCCCCCN(C)C 338, N-H in N (ammonia) 449
Formed: C-N in CN(C)CN 336, C-H in CCCCNC(C)=O 424
ΔH = 787 - 760 = 27 kJ/mol